Computed reaction enthalpies from bond strengths (gas phase, 298.15 K, bond dissociation enthalpies in kcal/mol, ±0.5 kcal/mol)

Cc1nc(C#N)c[nH]1 + Br -> N#Cc1c[nH]c(Br)n1 + C
Broken: C-C in Cc1nc(C#N)c[nH]1 111.7, Br-H in Br 87.2
Formed: C-Br in N#Cc1c[nH]c(Br)n1 83.8, C-H in C 104.7
ΔH = 198.9 - 188.5 = 10.4 kcal/mol

CC(C)C(CC(F)F)=NO + OO -> CC(C)O + ON=C(O)CC(F)F
Broken: C-C in CC(C)C(CC(F)F)=NO 96.1, O-O in OO 50.1
Formed: C-O in CC(C)O 95.4, C-O in ON=C(O)CC(F)F 113.1
ΔH = 146.2 - 208.5 = -62.3 kcal/mol

N#CCC(O)C(O)CF + BrBr -> OC(Br)C(O)CF + N#CCBr
Broken: C-C in N#CCC(O)C(O)CF 79.8, Br-Br in BrBr 46.0
Formed: C-Br in OC(Br)C(O)CF 68.8, C-Br in N#CCBr 58.0
ΔH = 125.8 - 126.8 = -1.0 kcal/mol

OCCc1cccc(CCl)c1 + C -> CCc1cccc(CCO)c1 + Cl
Broken: C-Cl in OCCc1cccc(CCl)c1 71.6, C-H in C 104.7
Formed: C-C in CCc1cccc(CCO)c1 77.5, Cl-H in Cl 103.0
ΔH = 176.3 - 180.5 = -4.2 kcal/mol

CCOC1COCC(C(C)C)CC1C + [H][H] -> CCOC1COCC(CC)CC1C + C
Broken: C-C in CCOC1COCC(C(C)C)CC1C 86.8, H-H in [H][H] 104.1
Formed: C-H in CCOC1COCC(CC)CC1C 97.7, C-H in C 104.7
ΔH = 190.9 - 202.4 = -11.5 kcal/mol